Calculated conformers (isolated molecules, atoms numbered as in the SMILES, hydrogens last, machine-learned potential, ±0.1 kcal/mol):

C[Si](C)(C)/C=C\[C@H](O)CC(=O)O:

conformer: shape | ΔE (kcal/mol)
1: C1-Si2-C5-C6 -176°; C5-C6-C7-O8 -135°; C6-C7-O8-H25 178°; C6-C7-C9-C10 180°; C7-C9-C10-O11 -9°; hydrogen bond O8-H···O11 2.09 Å | 0.00
2: C1-Si2-C5-C6 170°; C5-C6-C7-O8 18°; C6-C7-O8-H25 179°; C6-C7-C9-C10 -178°; C7-C9-C10-O11 -13°; hydrogen bond O8-H···O11 2.05 Å | 0.17
3: C1-Si2-C5-C6 -57°; C5-C6-C7-O8 -129°; C6-C7-O8-H25 -67°; C6-C7-C9-C10 64°; C7-C9-C10-O11 19°; hydrogen bond O8-H···O11 2.08 Å | 0.90
4: C1-Si2-C5-C6 -172°; C5-C6-C7-O8 -131°; C6-C7-O8-H25 -67°; C6-C7-C9-C10 64°; C7-C9-C10-O11 19°; hydrogen bond O8-H···O11 2.08 Å | 0.91
5: C1-Si2-C5-C6 168°; C5-C6-C7-O8 -107°; C6-C7-O8-H25 51°; C6-C7-C9-C10 -71°; C7-C9-C10-O11 -39° | 1.55

CC(=O)Nc1nccc(C2CC2)n1:

1: C1-C2-N4-C5 1°; C2-N4-C5-N6 -179°; C8-C9-C10-C11 -145° | 0.00
2: C1-C2-N4-C5 0°; C2-N4-C5-N6 3°; C8-C9-C10-C11 -146° | 0.02
3: C1-C2-N4-C5 0°; C2-N4-C5-N6 -180°; C8-C9-C10-C11 35° | 1.75
4: C1-C2-N4-C5 -179°; C2-N4-C5-N6 179°; C8-C9-C10-C11 35° | 5.61

CC(=O)NC1([C@H](C)OCc2cc(F)on2)CCCCC1:

1: C1-C2-N4-C5 177°; C2-N4-C5-C6 88°; N4-C5-C6-C7 -61°; C5-C6-O8-C9 -152°; C6-O8-C9-C10 -179°; N4 on C5 axial; C6 on C5 equatorial | 0.00
2: C1-C2-N4-C5 -179°; C2-N4-C5-C6 -63°; N4-C5-C6-C7 -69°; C5-C6-O8-C9 -144°; C6-O8-C9-C10 88°; N4 on C5 equatorial; C6 on C5 axial | 0.14
3: C1-C2-N4-C5 -176°; C2-N4-C5-C6 68°; N4-C5-C6-C7 -175°; C5-C6-O8-C9 -149°; C6-O8-C9-C10 86° | 2.41
4: C1-C2-N4-C5 -176°; C2-N4-C5-C6 -64°; N4-C5-C6-C7 -64°; C5-C6-O8-C9 -147°; C6-O8-C9-C10 84° | 2.78
5: C1-C2-N4-C5 -176°; C2-N4-C5-C6 -64°; N4-C5-C6-C7 -57°; C5-C6-O8-C9 -153°; C6-O8-C9-C10 176° | 3.57